Distorted molecules, calculated positions (Å), relaxed positions (Å), forces (meV/Å, ±9) and work on the way back, half of force times distance (meV). Atoms in the order of the SMILES, hydrogens last

# CCN=O

C1: at (0.884, 0.101, 0.072); relaxed (0.902, 0.096, 0.074); force (195, 416, 332); work (1)
C2: at (-0.457, -0.153, -0.518); relaxed (-0.469, -0.154, -0.507); force (-598, -388, 608); work (7)
N3: at (-1.617, -0.045, 0.432); relaxed (-1.604, -0.051, 0.449); force (1090, 426, 1531); work (19)
O4: at (-1.253, 0.253, 1.574); relaxed (-1.274, 0.240, 1.572); force (-740, -452, -1627); work (12)
H5: at (0.938, 1.106, 0.491); relaxed (0.971, 1.094, 0.502); force (78, -134, 19); work (2)
H6: at (1.129, -0.611, 0.839); relaxed (1.128, -0.619, 0.861); force (-77, -194, 464); work (6)
H7: at (1.646, -0.008, -0.673); relaxed (1.651, -0.001, -0.709); force (340, 94, -565); work (11)
H8: at (-0.711, 0.517, -1.305); relaxed (-0.729, 0.548, -1.302); force (-207, 707, -682); work (12)
H9: at (-0.550, -1.137, -0.951); relaxed (-0.574, -1.152, -0.938); force (-81, -476, -81); work (4)

Sum of the work: 75 meV. Energy above the relaxed shape: 75 meV

# CC(=O)[C@H](O)/C=C\C(=O)CC#N

C1: at (-1.933, 0.787, -1.225); relaxed (-1.952, 0.797, -1.241); force (-579, 271, -1290); work (17)
C2: at (-0.734, 0.812, -2.168); relaxed (-0.764, 0.804, -2.149); force (-652, -227, 3259); work (42)
O3: at (-0.826, 0.942, -3.334); relaxed (-0.845, 0.944, -3.350); force (-115, 252, -2661); work (23)
C4: at (0.650, 0.690, -1.524); relaxed (0.640, 0.649, -1.540); force (335, -1300, -999); work (33)
O5: at (1.616, 0.723, -2.562); relaxed (1.600, 0.731, -2.556); force (834, 98, 2104); work (0)
C6: at (0.775, -0.654, -0.863); relaxed (0.782, -0.675, -0.849); force (150, -761, 2578); work (27)
C7: at (0.694, -0.964, 0.496); relaxed (0.660, -0.953, 0.457); force (-472, 1712, -3283); work (81)
C8: at (0.373, 0.055, 1.487); relaxed (0.366, 0.048, 1.498); force (9, 358, 1158); work (5)
O9: at (-0.055, 1.184, 1.284); relaxed (-0.048, 1.166, 1.275); force (337, -897, -154); work (10)
C10: at (0.689, -0.369, 2.947); relaxed (0.661, -0.360, 2.944); force (-819, 1509, 450); work (18)
C11: at (0.142, -1.657, 3.288); relaxed (0.149, -1.687, 3.272); force (689, 1021, -426); work (-9)
N12: at (-0.268, -2.703, 3.487); relaxed (-0.268, -2.740, 3.498); force (-752, -1688, 395); work (33)
H13: at (-2.006, -0.174, -0.703); relaxed (-2.027, -0.167, -0.739); force (-69, 234, -195); work (5)
H14: at (-2.842, 1.023, -1.841); relaxed (-2.850, 0.984, -1.820); force (783, -543, 647); work (14)
H15: at (-1.825, 1.569, -0.491); relaxed (-1.824, 1.549, -0.463); force (161, 152, 365); work (4)
H16: at (0.749, 1.482, -0.804); relaxed (0.762, 1.464, -0.822); force (243, 459, 260); work (-5)
H17: at (1.121, 0.824, -3.345); relaxed (1.098, 0.864, -3.374); force (-935, 270, -1702); work (41)
H18: at (1.051, -1.494, -1.495); relaxed (1.056, -1.479, -1.524); force (-90, 308, -269); work (6)
H19: at (0.823, -1.979, 0.773); relaxed (0.838, -1.966, 0.792); force (195, -625, 460); work (2)
H20: at (1.765, -0.375, 3.080); relaxed (1.744, -0.359, 3.087); force (177, -18, 52); work (-2)
H21: at (0.237, 0.392, 3.642); relaxed (0.224, 0.386, 3.603); force (569, -585, -748); work (13)

Sum of the work: 356 meV. Energy above the relaxed shape: 356 meV